## Acidities (calculated, isolated molecules, 298.15 K, machine-learned potential, ±1.9 kJ/mol)

### COCOCB(O)O

ion formed: atom | deprotonation enthalpy (kJ/mol)
COCOCB([O-])O: O | 1505.9

### COCOCC(=O)O

COCOCC(=O)[O-]: O | 1419.9
COCO[CH-]C(=O)O: C | 1536.4